# Enthalpies of homolysis (calculated, gas phase, 298.15 K, ±0.5 kcal/mol)

## N#Cc1ccnc(F)c1

bond	radicals formed	enthalpy of homolysis (kcal/mol)
C-C	[C]#N + Fc1c[c]ccn1	130.5
C-F	N#Cc1c[c]ncc1 + fluorine atom, [F]	125.9
C-H	N#Cc1[c]c(F)ncc1 + hydrogen atom, [H]	116.9
C-H	N#Cc1[c]cnc(F)c1 + hydrogen atom, [H]	116.6
C-H	N#Cc1c[c]nc(F)c1 + hydrogen atom, [H]	109.6

## N#Cc1ccnc([N+](=O)[O-])c1

bond	radicals formed	enthalpy of homolysis (kcal/mol)
C-C	[C]#N + O=[N+]([O-])c1c[c]ccn1	129.5
C-H	N#Cc1[c]c([N+](=O)[O-])ncc1 + hydrogen atom, [H]	117.2
C-H	N#Cc1[c]cnc([N+](=O)[O-])c1 + hydrogen atom, [H]	116.2
C-H	N#Cc1c[c]nc([N+](=O)[O-])c1 + hydrogen atom, [H]	109.8
C-N	N#Cc1c[c]ncc1 + O=[N+][O-]	64.5